Tautomers, computed (gas phase, 298.15 K, ±0.6 kcal/mol):

tautomer A: tautomer B | ΔH (A to B) (kcal/mol) | ΔG (A to B) (kcal/mol)
- CC(=O)C1CCCC(S(C)(=O)=O)N1: C=C(O)C1CCCC(S(C)(=O)=O)N1 | 10.2 | 11.2
- CC(=O)C1CCCC(S(C)(=O)=O)N1: CC(O)=C1CCCC(S(C)(=O)=O)N1 | 8.3 | 8.2